Calculated conformers (gas phase, atoms numbered as in the SMILES, hydrogens last, ±0.1 kcal/mol)

N#C[C@@H](CCc1ccccc1)c1ccco1:

conformer: shape | energy above the lowest (kcal/mol)
1: C2-C3-C4-C5 -57°; C3-C4-C5-C6 -56°; C4-C5-C6-C7 -72°; C2-C3-C12-C13 119° | 0.00
2: C2-C3-C4-C5 -176°; C3-C4-C5-C6 61°; C4-C5-C6-C7 -110°; C2-C3-C12-C13 110° | 0.04
3: C2-C3-C4-C5 64°; C3-C4-C5-C6 -180°; C4-C5-C6-C7 96°; C2-C3-C12-C13 -2° | 0.16
4: C2-C3-C4-C5 47°; C3-C4-C5-C6 58°; C4-C5-C6-C7 60°; C2-C3-C12-C13 -2° | 0.17
5: C2-C3-C4-C5 -169°; C3-C4-C5-C6 66°; C4-C5-C6-C7 75°; C2-C3-C12-C13 -24° | 0.62

O=C(N[C@@H]1CCOC1)N[C@H](Cc1c[nH]nn1)[C@@H]1CCCCO1:

1: O1-C2-N3-C4 13°; C2-N3-C4-C5 -171°; O1-C2-N9-C10 15°; C2-N9-C10-C11 -73°; N9-C10-C11-C12 -176°; C10 on C17 equatorial | 0.00
2: O1-C2-N3-C4 3°; C2-N3-C4-C5 -75°; O1-C2-N9-C10 -172°; C2-N9-C10-C11 80°; N9-C10-C11-C12 -54°; C10 on C17 equatorial | 0.26
3: O1-C2-N3-C4 17°; C2-N3-C4-C5 -171°; O1-C2-N9-C10 7°; C2-N9-C10-C11 -158°; N9-C10-C11-C12 -57°; hydrogen bond N9-H···N16 2.08 Å | 3.38
4: O1-C2-N3-C4 12°; C2-N3-C4-C5 -174°; O1-C2-N9-C10 12°; C2-N9-C10-C11 -75°; N9-C10-C11-C12 178° | 4.19
5: O1-C2-N3-C4 6°; C2-N3-C4-C5 51°; O1-C2-N9-C10 173°; C2-N9-C10-C11 -148°; N9-C10-C11-C12 -63°; hydrogen bond N3-H···O22 1.98 Å | 4.38

O=C(N[C@@H]1CCOC1)N[C@H](Cc1c[nH]nn1)[C@H]1CCCCO1:

1: O1-C2-N3-C4 14°; C2-N3-C4-C5 -174°; O1-C2-N9-C10 10°; C2-N9-C10-C11 -125°; N9-C10-C11-C12 64°; C10 on C17 equatorial | 0.00
2: O1-C2-N3-C4 12°; C2-N3-C4-C5 -172°; O1-C2-N9-C10 11°; C2-N9-C10-C11 -73°; N9-C10-C11-C12 135°; C10 on C17 equatorial | 1.20
3: O1-C2-N3-C4 5°; C2-N3-C4-C5 51°; O1-C2-N9-C10 -17°; C2-N9-C10-C11 -154°; N9-C10-C11-C12 62°; C10 on C17 equatorial; hydrogen bond N9-H···N16 2.17 Å | 2.17
4: O1-C2-N3-C4 -163°; C2-N3-C4-C5 -180°; O1-C2-N9-C10 -11°; C2-N9-C10-C11 -69°; N9-C10-C11-C12 -66°; C10 on C17 equatorial | 3.50
5: O1-C2-N3-C4 11°; C2-N3-C4-C5 -80°; O1-C2-N9-C10 -5°; C2-N9-C10-C11 -130°; N9-C10-C11-C12 -57°; C10 on C17 equatorial; hydrogen bond N9-H···N16 2.10 Å | 3.54